Calculated bonds broken and formed (gas phase, 298.15 K, bond dissociation enthalpies in kJ/mol, ±2 kJ/mol):

Sc1ccccc1 + O -> Oc1ccccc1S + [H][H]; broken C-H in Sc1ccccc1 471.9, O-H in O 496.4; formed C-O in Oc1ccccc1S 478.0, H-H in [H][H] 435.4; ΔH 968.3 - 913.4 = 54.9 kJ/mol

CC(C)(C)CC=Cc1cccc(N)c1 + Cl -> Nc1cccc(Cl)c1 + C=CCC(C)(C)C; broken C-C in CC(C)(C)CC=Cc1cccc(N)c1 488.1, Cl-H in Cl 431.1; formed C-Cl in Nc1cccc(Cl)c1 405.9, C-H in C=CCC(C)(C)C 464.7; ΔH 919.2 - 870.6 = 48.6 kJ/mol

CC(=O)c1ncc(Br)cn1 + F -> CF + O=Cc1ncc(Br)cn1; broken C-C in CC(=O)c1ncc(Br)cn1 362.8, F-H in F 570.3; formed C-F in CF 461.5, C-H in O=Cc1ncc(Br)cn1 383.8; ΔH 933.1 - 845.3 = 87.8 kJ/mol